**Calculated geometry and vibrations of CC(C)COC(=O)C(O)O, C6H12O4 (isolated molecules, Å, at the energy minimum)**

22
CC(C)COC(=O)C(O)O C6H12O4
C -0.4206 -1.5462 -1.3410
H -0.3911 -1.6343 -2.4263
O -2.4544 1.7064 0.2760
O -1.4736 3.2619 1.7026
H -2.0872 1.4481 2.2917
O -0.3567 -0.0362 1.1413
H -3.2777 2.1794 0.4203
C -0.3139 1.2843 1.0526
C 2.0918 -1.6389 -1.2304
C -1.6515 1.9219 1.4122
H -0.5079 -2.5523 -0.9252
H 2.1583 -1.7177 -2.3143
H 2.9976 -1.1508 -0.8709
H 2.0659 -2.6518 -0.8238
C 0.8202 -0.7369 0.6833
H -0.7185 3.5606 1.1795
H 0.9018 0.1405 -1.2449
O 0.6361 1.9437 0.7109
C 0.8416 -0.8669 -0.8278
H -1.3132 -0.9864 -1.0676
H 0.7508 -1.7154 1.1550
H 1.7024 -0.2131 1.0468

Frequencies (harmonic, cm-1): 41, 54, 64, 94, 198, 222, 240, 243, 278, 299, 323, 343, 388, 426, 468, 532, 599, 700, 796, 841, 888, 940, 947, 963, 990, 1022, 1073, 1140, 1163, 1206, 1212, 1226, 1277, 1318, 1330, 1350, 1384, 1406, 1410, 1418, 1431, 1490, 1498, 1502, 1513, 1520, 1523, 1796, 3029, 3030, 3054, 3073, 3083, 3102, 3107, 3120, 3128, 3134, 3747, 3834
Zero-point energy: 5.054 eV
Entropy at 298.15 K (vibrations below 60 cm^-1 counted as 60): 445.2 J/(mol K)
Rotational constants (GHz): 2.758, 0.695, 0.624